Computed reaction thermochemistry (gas phase, 298.15 K, ±0.6 kcal/mol)

{"reaction": "CC1OCNCC1O → CC1C=CNCO1 + water (O)", "type": "loss of water", "heat_of_reaction_kcal_per_mol": 7.8, "delta_g_kcal_per_mol": -3.6}
{"reaction": "CC1OCNCC1O + chlorine (ClCl) → OC1CNCOC1CCl + hydrogen chloride (Cl)", "type": "chlorination of a saturated carbon", "heat_of_reaction_kcal_per_mol": -27.9, "delta_g_kcal_per_mol": -27.3}
{"reaction": "CC1OCNCC1O + chlorine (ClCl) → CC1OCNC(Cl)C1O + hydrogen chloride (Cl)", "type": "chlorination of a saturated carbon", "heat_of_reaction_kcal_per_mol": -34.4, "delta_g_kcal_per_mol": -33.5}
{"reaction": "CC1OCNCC1O → CC1OCNCC1=O + hydrogen ([H][H])", "type": "loss of hydrogen from the alcohol", "heat_of_reaction_kcal_per_mol": 18.4, "delta_g_kcal_per_mol": 9.2}
{"reaction": "CC1OCNCC1O → CC1=CCNCO1 + water (O)", "type": "loss of water", "heat_of_reaction_kcal_per_mol": 5.7, "delta_g_kcal_per_mol": -6.0}
{"reaction": "O=[N+]([O-])C1CCNCC1 + 3 hydrogen ([H][H]) → NC1CCNCC1 + 2 water (O)", "type": "reduction of the nitro group with hydrogen", "heat_of_reaction_kcal_per_mol": -102.4, "delta_g_kcal_per_mol": -98.9}
{"reaction": "O=[N+]([O-])C1CCNCC1 + chlorine (ClCl) → O=[N+]([O-])C1CCNCC1Cl + hydrogen chloride (Cl)", "type": "chlorination of a saturated carbon", "heat_of_reaction_kcal_per_mol": -29.7, "delta_g_kcal_per_mol": -29.1}
{"reaction": "O=[N+]([O-])C1CCNCC1 + chlorine (ClCl) → O=[N+]([O-])C1CCNC(Cl)C1 + hydrogen chloride (Cl)", "type": "chlorination of a saturated carbon", "heat_of_reaction_kcal_per_mol": -35.6, "delta_g_kcal_per_mol": -35.0}
{"reaction": "NCCNC(=O)C(N)F + methane (C) → ethylamine (CCN) + CNC(=O)C(N)F", "type": "exchange of groups with methane", "heat_of_reaction_kcal_per_mol": 4.7, "delta_g_kcal_per_mol": 1.7}
{"reaction": "NCCNC(=O)C(N)F + chlorine (ClCl) → NC(Cl)CNC(=O)C(N)F + hydrogen chloride (Cl)", "type": "chlorination of a saturated carbon", "heat_of_reaction_kcal_per_mol": -35.8, "delta_g_kcal_per_mol": -35.3}
{"reaction": "NCCNC(=O)C(N)F + methane (C) → CC(=O)NCCN + NCF", "type": "exchange of groups with methane", "heat_of_reaction_kcal_per_mol": 1.4, "delta_g_kcal_per_mol": -1.5}
{"reaction": "NCCNC(=O)C(N)F + water (O) → NC(F)C(=O)O + NCCN", "type": "hydrolysis of the C(=O)-N bond", "heat_of_reaction_kcal_per_mol": 8.4, "delta_g_kcal_per_mol": 6.9}
{"reaction": "NCCNC(=O)C(N)F + chlorine (ClCl) → NCCNC(=O)C(N)(F)Cl + hydrogen chloride (Cl)", "type": "chlorination of a saturated carbon", "heat_of_reaction_kcal_per_mol": -33.3, "delta_g_kcal_per_mol": -32.4}
{"reaction": "C=COC(O)C=C + hydrogen ([H][H]) → C=CC(O)OCC", "type": "hydrogenation of the C=C bond", "heat_of_reaction_kcal_per_mol": -28.8, "delta_g_kcal_per_mol": -20.7}
{"reaction": "C=COC(O)C=C + hydrogen chloride (Cl) → C=COC(O)C(C)Cl", "type": "addition of hydrogen chloride to the C=C bond", "heat_of_reaction_kcal_per_mol": -19.0, "delta_g_kcal_per_mol": -8.0}
{"reaction": "C=COC(O)C=C + water (O) → C=CC(O)OC(C)O", "type": "addition of water to the C=C bond", "heat_of_reaction_kcal_per_mol": -18.6, "delta_g_kcal_per_mol": -7.3}
{"reaction": "C=COC(O)C=C + hydrogen ([H][H]) → C=COC(O)CC", "type": "hydrogenation of the C=C bond", "heat_of_reaction_kcal_per_mol": -32.6, "delta_g_kcal_per_mol": -24.0}
{"reaction": "C=COC(O)C=C + 1,3-butadiene (C=CC=C) → C=COC(O)C1CC=CCC1", "type": "Diels-Alder reaction with 1,3-butadiene", "heat_of_reaction_kcal_per_mol": -41.6, "delta_g_kcal_per_mol": -27.0}
{"reaction": "C=COC(O)C=C + methane (C) → propene (C=CC) + C=COCO", "type": "exchange of groups with methane", "heat_of_reaction_kcal_per_mol": 5.6, "delta_g_kcal_per_mol": 3.5}
{"reaction": "C=COC(O)C=C + chlorine (ClCl) → C=COC(O)(Cl)C=C + hydrogen chloride (Cl)", "type": "chlorination of a saturated carbon", "heat_of_reaction_kcal_per_mol": -31.3, "delta_g_kcal_per_mol": -30.9}
{"reaction": "C=COC(O)C=C + hydrogen bromide (Br) → C=COC(O)CCBr", "type": "addition of hydrogen bromide to the C=C bond", "heat_of_reaction_kcal_per_mol": -19.0, "delta_g_kcal_per_mol": -8.1}
{"reaction": "OCCC(Cl)CO + chlorine (ClCl) → OCCC(Cl)C(O)Cl + hydrogen chloride (Cl)", "type": "chlorination of a saturated carbon", "heat_of_reaction_kcal_per_mol": -32.1, "delta_g_kcal_per_mol": -32.4}
{"reaction": "OCCC(Cl)CO → OCC=CCO + hydrogen chloride (Cl)", "type": "loss of hydrogen chloride", "heat_of_reaction_kcal_per_mol": 18.9, "delta_g_kcal_per_mol": 6.5}
{"reaction": "OCCC(Cl)CO → C=CC(Cl)CO + water (O)", "type": "loss of water", "heat_of_reaction_kcal_per_mol": 10.5, "delta_g_kcal_per_mol": -1.7}
{"reaction": "OCCC(Cl)CO → O=CCC(Cl)CO + hydrogen ([H][H])", "type": "loss of hydrogen from the alcohol", "heat_of_reaction_kcal_per_mol": 18.3, "delta_g_kcal_per_mol": 8.6}
{"reaction": "OCCC(Cl)CO → C=C(Cl)CCO + water (O)", "type": "loss of water", "heat_of_reaction_kcal_per_mol": 9.7, "delta_g_kcal_per_mol": -2.6}
{"reaction": "OCCC(Cl)CO + methane (C) → 1-propanol (CCCO) + OCCCl", "type": "exchange of groups with methane", "heat_of_reaction_kcal_per_mol": 7.2, "delta_g_kcal_per_mol": 3.8}
{"reaction": "OCCC(Cl)CO + water (O) → OCCC(O)CO + hydrogen chloride (Cl)", "type": "exchange of chlorine for hydroxyl", "heat_of_reaction_kcal_per_mol": 4.3, "delta_g_kcal_per_mol": 4.8}
{"reaction": "OCCC(Cl)CO + chlorine (ClCl) → OCCC(Cl)(Cl)CO + hydrogen chloride (Cl)", "type": "chlorination of a saturated carbon", "heat_of_reaction_kcal_per_mol": -27.9, "delta_g_kcal_per_mol": -27.4}
{"reaction": "COC=C[Si](C)(C)C + hydrogen chloride (Cl) → COCC(Cl)[Si](C)(C)C", "type": "addition of hydrogen chloride to the C=C bond", "heat_of_reaction_kcal_per_mol": -8.7, "delta_g_kcal_per_mol": 1.9}
{"reaction": "COC=C[Si](C)(C)C + chlorine (ClCl) → C[Si](C)(C)C=COCCl + hydrogen chloride (Cl)", "type": "chlorination of a saturated carbon", "heat_of_reaction_kcal_per_mol": -30.9, "delta_g_kcal_per_mol": -30.0}
{"reaction": "COC=C[Si](C)(C)C + bromine (BrBr) → COC(Br)C(Br)[Si](C)(C)C", "type": "addition of bromine to the C=C bond", "heat_of_reaction_kcal_per_mol": -27.6, "delta_g_kcal_per_mol": -15.7}
{"reaction": "COC=C[Si](C)(C)C + water (O) → COC(O)C[Si](C)(C)C", "type": "addition of water to the C=C bond", "heat_of_reaction_kcal_per_mol": -14.2, "delta_g_kcal_per_mol": -2.8}
{"reaction": "COC=C[Si](C)(C)C + 1,3-butadiene (C=CC=C) → COC1CC=CCC1[Si](C)(C)C", "type": "Diels-Alder reaction with 1,3-butadiene", "heat_of_reaction_kcal_per_mol": -34.6, "delta_g_kcal_per_mol": -19.5}
{"reaction": "COC=C[Si](C)(C)C + hydrogen bromide (Br) → COCC(Br)[Si](C)(C)C", "type": "addition of hydrogen bromide to the C=C bond", "heat_of_reaction_kcal_per_mol": -11.6, "delta_g_kcal_per_mol": -1.0}
{"reaction": "COC=C[Si](C)(C)C + hydrogen bromide (Br) → COC(Br)C[Si](C)(C)C", "type": "addition of hydrogen bromide to the C=C bond", "heat_of_reaction_kcal_per_mol": -17.3, "delta_g_kcal_per_mol": -6.4}
{"reaction": "COC=C[Si](C)(C)C + water (O) → COCC(O)[Si](C)(C)C", "type": "addition of water to the C=C bond", "heat_of_reaction_kcal_per_mol": -1.6, "delta_g_kcal_per_mol": 9.3}
{"reaction": "CSn1cccc1 + nitric acid (O[N+](=O)[O-]) → CSn1cccc1[N+](=O)[O-] + water (O)", "type": "nitration of the aromatic ring with nitric acid", "heat_of_reaction_kcal_per_mol": -26.4, "delta_g_kcal_per_mol": -24.5}
{"reaction": "CSn1cccc1 + nitric acid (O[N+](=O)[O-]) → CSn1ccc([N+](=O)[O-])c1 + water (O)", "type": "nitration of the aromatic ring with nitric acid", "heat_of_reaction_kcal_per_mol": -30.3, "delta_g_kcal_per_mol": -29.1}
{"reaction": "CSn1cccc1 + chlorine (ClCl) → CSn1cccc1Cl + hydrogen chloride (Cl)", "type": "chlorination of the aromatic ring", "heat_of_reaction_kcal_per_mol": -26.7, "delta_g_kcal_per_mol": -26.2}
{"reaction": "CSn1cccc1 + chlorine (ClCl) → ClCSn1cccc1 + hydrogen chloride (Cl)", "type": "chlorination of a saturated carbon", "heat_of_reaction_kcal_per_mol": -26.3, "delta_g_kcal_per_mol": -25.7}
{"reaction": "CSn1cccc1 + chlorine (ClCl) → CSn1ccc(Cl)c1 + hydrogen chloride (Cl)", "type": "chlorination of the aromatic ring", "heat_of_reaction_kcal_per_mol": -27.2, "delta_g_kcal_per_mol": -26.8}
{"reaction": "CS(=O)(=O)OCCN + chlorine (ClCl) → CS(=O)(=O)OC(Cl)CN + hydrogen chloride (Cl)", "type": "chlorination of a saturated carbon", "heat_of_reaction_kcal_per_mol": -29.2, "delta_g_kcal_per_mol": -28.5}
{"reaction": "CS(=O)(=O)OCCN + methane (C) → CCOS(C)(=O)=O + methylamine (CN)", "type": "exchange of groups with methane", "heat_of_reaction_kcal_per_mol": 5.1, "delta_g_kcal_per_mol": 2.4}
{"reaction": "CS(=O)(=O)OCCN + ammonia (N) → NCCN + CS(=O)(=O)O", "type": "exchange of methylsulfonyloxy for amino", "heat_of_reaction_kcal_per_mol": 2.1, "delta_g_kcal_per_mol": 0.6}
{"reaction": "CS(=O)(=O)OCCN + methane (C) → ethylamine (CCN) + methyl methanesulfonate (COS(C)(=O)=O)", "type": "exchange of groups with methane", "heat_of_reaction_kcal_per_mol": 6.6, "delta_g_kcal_per_mol": 3.8}
{"reaction": "CS(=O)(=O)OCCN + chlorine (ClCl) → NCCOS(=O)(=O)CCl + hydrogen chloride (Cl)", "type": "chlorination of a saturated carbon", "heat_of_reaction_kcal_per_mol": -21.6, "delta_g_kcal_per_mol": -21.2}
{"reaction": "CS(=O)(=O)OCCN + water (O) → CS(=O)(=O)O + ethanolamine (NCCO)", "type": "hydrolysis of the sulfonate or sulfate", "heat_of_reaction_kcal_per_mol": 3.5, "delta_g_kcal_per_mol": 2.1}